Computed electron affinities of radicals (isolated molecules, 298.15 K, machine-learned potential, ±0.5 kcal/mol)

radical: anion; electron affinity (kcal/mol)
- O=C1[C](S)CCC1CCl: O=C1[C-](S)CCC1CCl; 45.9
- O=C1C([S])CCC1CCl: O=C1C([S-])CCC1CCl; 65.9
- O=C1[C](c2ccccc2)CCC1C1CCC1: O=C1[C-](c2ccccc2)CCC1C1CCC1; 47.8
- O=C1[C](C2CCC2)CCC1c1ccccc1: O=C1[C-](C2CCC2)CCC1c1ccccc1; 43.1
- O=C1[CH]CCC1B(O)O: O=C1[CH-]CCC1B(O)O; 50.6
- O=C1CCC[C]1B(O)O: O=C1CCC[C-]1B(O)O; 54.8
- [O]B(O)C1CCCC1=O: O=C1CCCC1B([O-])O; 76.8
- O=C1[CH]CCC1C(F)(F)F: O=C1[CH-]CCC1C(F)(F)F; 48.8
- O=C1CCC[C]1C(F)(F)F: O=C1CCC[C-]1C(F)(F)F; 58.6
- O=C1[CH]CCC1C1CCC1: O=C1[CH-]CCC1C1CCC1; 40.8
- O=C1CCC[C]1C1CCC1: O=C1CCC[C-]1C1CCC1; 36.9
- O=C1[CH]CCC1CCl: O=C1[CH-]CCC1CCl; 47.0
- O=C1[CH]CCC1CF: O=C1[CH-]CCC1CF; 45.4
- O=C1CCC[C]1CF: O=C1CCC[C-]1CF; 47.4
- O=C1[CH]CCC1Cc1ccccc1: O=C1[CH-]CCC1Cc1ccccc1; 43.6
- O=C1CCC[C]1Cc1ccccc1: O=C1CCC[C-]1Cc1ccccc1; 41.1